**Conformers (calculated, isolated molecules, atoms numbered as in the SMILES, hydrogens last, machine-learned potential, ±0.4 kJ/mol)**

C[C@H](O)c1cc(C(C)(C)C)cc2c1[C@H]1[C@@H]2CC[C@H]1N(C)C

conformer: shape, energy above the lowest (kJ/mol)
- 1: C1-C2-O3-H26 177°; C1-C2-C4-C5 21°; C5-C6-C7-C8 -59°; C17-C18-N19-C20 -51°; hydrogen bond O3-H···N19 1.89 Å, 0.0
- 2: C1-C2-O3-H26 177°; C1-C2-C4-C5 23°; C5-C6-C7-C8 3°; C17-C18-N19-C20 -51°; hydrogen bond O3-H···N19 1.89 Å, 0.5
- 3: C1-C2-O3-H26 -63°; C1-C2-C4-C5 -64°; C5-C6-C7-C8 -1°; C17-C18-N19-C20 -159°; hydrogen bond O3-H···N19 1.86 Å, 6.8
- 4: C1-C2-O3-H26 -74°; C1-C2-C4-C5 -55°; C5-C6-C7-C8 179°; C17-C18-N19-C20 18°; hydrogen bond O3-H···N19 1.88 Å, 15.4

C[C@H](O)c1cc(C(C)(C)C)cc2c1[C@@H]1[C@H]2CC[C@H]1N(C)C

- 1: C1-C2-O3-H26 -56°; C1-C2-C4-C5 -112°; C5-C6-C7-C8 60°; C17-C18-N19-C20 48°; hydrogen bond O3-H···N19 2.06 Å, 0.0
- 2: C1-C2-O3-H26 -172°; C1-C2-C4-C5 -133°; C5-C6-C7-C8 -60°; C17-C18-N19-C20 -50°, 0.4
- 3: C1-C2-O3-H26 179°; C1-C2-C4-C5 -59°; C5-C6-C7-C8 -1°; C17-C18-N19-C20 54°; hydrogen bond O3-H···N19 2.05 Å, 2.4
- 4: C1-C2-O3-H26 -173°; C1-C2-C4-C5 -139°; C5-C6-C7-C8 -179°; C17-C18-N19-C20 54°, 3.5
- 5: C1-C2-O3-H26 -175°; C1-C2-C4-C5 -124°; C5-C6-C7-C8 0°; C17-C18-N19-C20 -172°, 4.6

C[C@H](O)c1cc(F)nc2ncccc12

- 1: C1-C2-O3-H19 177°; C1-C2-C4-C5 -106°, 0.0
- 2: C1-C2-O3-H19 52°; C1-C2-C4-C5 102°, 0.5
- 3: C1-C2-O3-H19 -67°; C1-C2-C4-C5 7°, 1.4
- 4: C1-C2-O3-H19 63°; C1-C2-C4-C5 -104°, 5.3
- 5: C1-C2-O3-H19 50°; C1-C2-C4-C5 5°, 5.7

C[C@H](O)c1cc2c(C(=O)O)cnc(S(C)(=O)=O)c2cc1F

- 1: C1-C2-O3-H26 52°; C1-C2-C4-C5 104°; C6-C7-C8-O9 -18°; C7-C8-O10-H28 178°; N12-C13-S14-C15 -1°, 0.0
- 2: C1-C2-O3-H26 -57°; C1-C2-C4-C5 -109°; C6-C7-C8-O9 11°; C7-C8-O10-H28 -179°; N12-C13-S14-C15 0°, 0.3
- 3: C1-C2-O3-H26 -58°; C1-C2-C4-C5 -108°; C6-C7-C8-O9 -7°; C7-C8-O10-H28 179°; N12-C13-S14-C15 0°, 0.5
- 4: C1-C2-O3-H26 171°; C1-C2-C4-C5 101°; C6-C7-C8-O9 -156°; C7-C8-O10-H28 179°; N12-C13-S14-C15 -1°, 2.9
- 5: C1-C2-O3-H26 54°; C1-C2-C4-C5 106°; C6-C7-C8-O9 -155°; C7-C8-O10-H28 178°; N12-C13-S14-C15 1°, 4.7

C[C@H](O)c1ccc2nnc(C(F)F)c([N+](=O)[O-])c2c1

- 1: C1-C2-O3-H24 52°; C1-C2-C4-C5 -73°; N9-C10-C11-F12 -99°; C10-C14-N15-O16 -69°, 0.0
- 2: C1-C2-O3-H24 58°; C1-C2-C4-C5 161°; N9-C10-C11-F12 -144°; C10-C14-N15-O16 67°, 4.3
- 3: C1-C2-O3-H24 51°; C1-C2-C4-C5 -73°; N9-C10-C11-F12 15°; C10-C14-N15-O16 -55°, 4.7
- 4: C1-C2-O3-H24 52°; C1-C2-C4-C5 83°; N9-C10-C11-F12 -133°; C10-C14-N15-O16 -128°, 5.1

C[C@H](O)c1ccccc1NC(=O)Nc1cnncc1S

- 1: C1-C2-O3-H25 174°; C1-C2-C4-C5 -106°; C8-C9-N10-C11 24°; C9-N10-C11-O12 -3°; N10-C11-N13-C14 178°; hydrogen bond N10-H···O3 1.93 Å, 0.0
- 2: C1-C2-O3-H25 -69°; C1-C2-C4-C5 1°; C8-C9-N10-C11 -21°; C9-N10-C11-O12 -2°; N10-C11-N13-C14 178°; hydrogen bond N10-H···O3 1.94 Å, 2.8
- 3: C1-C2-O3-H25 171°; C1-C2-C4-C5 -109°; C8-C9-N10-C11 60°; C9-N10-C11-O12 172°; N10-C11-N13-C14 -176°; hydrogen bond N10-H···O3 2.08 Å, 4.3
- 4: C1-C2-O3-H25 57°; C1-C2-C4-C5 -103°; C8-C9-N10-C11 26°; C9-N10-C11-O12 1°; N10-C11-N13-C14 -175°; hydrogen bond N10-H···O3 1.90 Å, 4.6